Bond dissociation enthalpy by substituent (computed, gas phase, 298.15 K, machine-learned potential, ±0.5 kcal/mol)

substituent: molecule, product, bond dissociation enthalpy (kcal/mol)
acetamido: CC(=O)CCCCNC(C)=O, CC(=O)C[CH]CCNC(C)=O + [H], 97.7
2-oxopropyl: CC(=O)CCCCCC(C)=O, CC(=O)C[CH]CCCC(C)=O + [H], 98.0
amino: CC(=O)CCCCN, CC(=O)C[CH]CCN + [H], 98.4
acetyl: CC(=O)CCCCC(C)=O, CC(=O)C[CH]CCC(C)=O + [H], 98.5
chloro: CC(=O)CCCCCl, CC(=O)C[CH]CCCl + [H], 99.0
tert-butyl: CC(=O)CCCCC(C)(C)C, CC(=O)C[CH]CCC(C)(C)C + [H], 99.0
methyl: CCCCCC(C)=O, CCC[CH]CC(C)=O + [H], 99.2
ethyl: CCCCCCC(C)=O, CCCC[CH]CC(C)=O + [H], 99.4
propynyl: CC#CCCCCC(C)=O, CC#CCC[CH]CC(C)=O + [H], 99.4
H: CCCCC(C)=O, CC[CH]CC(C)=O + [H], 99.6
fluoromethyl: CC(=O)CCCCCF, CC(=O)C[CH]CCCF + [H], 99.6
fluoro: CC(=O)CCCCF, CC(=O)C[CH]CCF + [H], 99.8